# Reaction energies, calculated (gas phase, 298.15 K, machine-learned potential, ±0.6 kcal/mol)

reaction	type	heat of reaction (kcal/mol)
CSC1C(NO)C1NO + [H][H] (hydrogen) = CSC(CNO)CNO	opening of the three-membered ring with hydrogen	-34.1
CSC1C(NO)C1NO + [H][H] (hydrogen) = CSCC(CNO)NO	opening of the three-membered ring with hydrogen	-35.9
CSC1C(NO)C1NO + OO (hydrogen peroxide) = CS(=O)C1C(NO)C1NO + O (water)	oxidation of the sulfur atom with hydrogen peroxide	-51.2
CSC1C(NO)C1NO + ClCl (chlorine) = CSC1C(NO)C1(Cl)NO + Cl (hydrogen chloride)	chlorination of a saturated carbon	-28.5
CSC1C(NO)C1NO + ClCl (chlorine) = CSC1(Cl)C(NO)C1NO + Cl (hydrogen chloride)	chlorination of a saturated carbon	-27.3